Conformers, calculated (isolated molecules, atoms numbered as in the SMILES, hydrogens last, ±0.1 kcal/mol):

Cc1cc(N(C)C)ccc1S(C)(=O)=O:

conformer: shape | ΔE (kcal/mol)
1: C3-C4-N5-C6 14°; C9-C10-S11-C12 -102° | 0.00
2: C3-C4-N5-C6 -168°; C9-C10-S11-C12 -101° | 0.05
3: C3-C4-N5-C6 15°; C9-C10-S11-C12 -4° | 2.93

Cc1cc(O)ccc1S:

1: C3-C4-O5-H14 -1°; C7-C8-S9-H17 0° | 0.00
2: C3-C4-O5-H14 179°; C7-C8-S9-H17 -130° | 0.01

Cc1cc(S(C)(=O)=O)ccc1C(C)(C)C:

1: C3-C4-S5-C6 -90°; C10-C11-C12-C13 -110° | 0.00
2: C3-C4-S5-C6 -90°; C10-C11-C12-C13 -61° | 2.21